# Geometry, calculated (gas phase, Å, at the energy minimum)

## Cc1ncnc(/C(Cl)=C\N(C)c2cnn(C)n2)n1, C10H12ClN7

Rotational constants (GHz): 0.652, 0.211, 0.169

30
Cc1ncnc(/C(Cl)=C\N(C)c2cnn(C)n2)n1 C10H12ClN7
N 4.3117 -0.1442 -1.0508
C -0.0604 -1.3270 0.4817
N -3.5188 0.4659 1.6643
C 3.9806 -0.7050 -2.2093
H -1.6486 -0.1126 -2.2240
H 2.6504 1.2995 1.4405
C -2.0293 0.0831 0.2515
H -4.3538 -0.5642 3.2532
C -0.7307 -0.2978 -1.6786
N -0.9033 -0.4709 -0.3338
N -3.8730 1.2388 0.6600
C 3.5673 0.9646 0.9665
H -5.1875 0.9308 2.7545
C 0.4103 -0.3912 -2.4043
H -0.7019 -1.9311 1.1184
H 4.7907 -1.0939 -2.8129
H 4.0859 0.2586 1.6133
C 3.2696 0.3164 -0.3450
H 0.5135 -1.9706 -0.1787
H 4.2341 1.8112 0.8123
N -2.4115 -0.2492 1.4859
C -4.2253 0.4616 2.9229
N 1.9987 0.2427 -0.7323
H -3.6637 1.0188 3.6692
C -2.9352 1.0225 -0.2651
H 0.6241 -0.7468 1.0963
C 1.7878 -0.3488 -1.9197
Cl 0.2159 -0.4615 -4.1271
N 2.7540 -0.8397 -2.7029
H -2.9517 1.5400 -1.2061

## Cc1ncnc(COP(C)C)c1N(C)c1nc2ncccc2o1, C15H18N5O2P

Rotational constants (GHz): 0.365, 0.203, 0.169

41
Cc1ncnc(COP(C)C)c1N(C)c1nc2ncccc2o1 C15H18N5O2P
H -3.0783 -1.0912 -3.4221
C -0.0240 -1.1279 4.4127
H 0.6126 -1.7928 -1.9693
N -2.5284 1.8485 -3.2573
C -0.2404 1.6085 -1.7697
H -0.5091 0.6904 5.4339
C -0.7931 0.0931 2.1808
H -0.7700 -2.7459 -1.3929
H 4.1837 -1.8332 0.1959
H 2.4142 -2.0211 0.1280
C -3.3550 -0.3452 -2.6758
C 2.8671 0.3938 1.6345
N 0.0614 -1.8594 3.2889
P 3.1152 0.2843 -0.1760
C -1.1488 0.5483 -1.8111
N -0.9680 -0.6875 -1.1334
N -0.4828 2.7428 -2.4365
H -0.9111 -1.7947 -2.8885
H 3.3642 -1.8059 -1.3678
H 3.8397 0.2855 2.1174
C -0.3310 -1.2274 2.1946
H -1.7883 3.7178 -3.6830
H 0.8234 2.1734 -0.0336
C -1.6045 2.7991 -3.1423
O 1.5423 0.3568 -0.7210
H -1.2408 1.8712 3.3199
C -0.4771 0.1877 4.4792
H -4.2901 0.1105 -2.9854
H 1.7520 2.2530 -1.5370
C 1.0357 1.6513 -0.9740
H 2.4767 1.3767 1.8993
N -0.3218 -1.7197 0.8956
O -1.0810 0.4242 0.8799
C -0.7588 -0.7174 0.1969
H 2.1937 -0.3793 2.0051
H 0.2927 -1.6271 5.3186
C -2.3077 0.7187 -2.5812
C -0.8855 0.8517 3.3169
C -0.4746 -1.8294 -1.8944
C 3.2749 -1.5225 -0.3204
H -3.4791 -0.8597 -1.7255

## Cc1ncnc(O)c1[Si@](C)(CF)[C@H](NCc1ccnnc1)C(N)=O, C14H19FN6O2Si

Rotational constants (GHz): 0.428, 0.134, 0.130

43
Cc1ncnc(O)c1[Si@](C)(CF)[C@H](NCc1ccnnc1)C(N)=O C14H19FN6O2Si
C -1.6339 1.5858 1.0220
N -2.8270 1.2387 3.1000
H 0.0693 -3.5459 0.1156
C -2.1933 -0.4310 -1.1952
H 1.9238 -0.8813 2.0665
C 1.9248 -2.8282 -2.4008
N -2.2045 3.4366 2.4568
H -3.2654 2.9518 4.1477
C -0.5186 1.9165 -1.9341
H -0.3545 -2.4565 -1.2068
H -2.7392 -0.8978 2.6053
C -0.9421 3.9814 0.4913
Si -0.8998 0.7810 -0.5152
H 0.0874 3.6863 0.2970
N 0.4329 -1.5622 0.5776
H 3.4504 -3.0355 -3.9205
H -0.9626 4.9343 1.0104
H 2.7792 -3.1651 0.8188
C 3.2220 -3.0532 -2.8638
H 2.6425 0.6547 2.5251
H 1.2227 -0.3533 -0.9304
O 1.6089 1.8611 0.5631
C 0.3740 -2.6394 -0.4104
H -1.4521 4.0914 -0.4648
C -2.7837 2.5602 3.2615
H -0.2736 1.2901 -2.7936
C 0.6384 -0.2330 -0.0113
H -0.4223 -1.5654 1.1195
H 1.1138 -2.6278 -3.0886
H -3.1377 0.0746 -1.4069
N 4.0695 -3.3330 -0.7487
C -2.2484 0.7938 1.9969
N 4.2594 -3.2966 -2.0714
C 1.7207 -2.8651 -1.0397
H -1.3804 2.5260 -2.2074
H -2.4056 -1.2795 -0.5479
C -1.6205 2.9549 1.3443
N 2.0346 0.1098 1.9427
F -1.7120 -0.9435 -2.4201
C 2.8535 -3.1238 -0.2601
C 1.4847 0.6785 0.8570
O -2.2630 -0.5537 1.8387
H 0.3276 2.5631 -1.7197